Reaction thermochemistry, computed (isolated molecules, 298.15 K, ±0.5 to 1 kcal/mol)

| reaction | type | ΔH (kcal/mol) |
| --- | --- | --- |
| COC(C)=NCSC + COc1ccc(C)cc1 -> COC(Cc1ccc(OC)cc1)=NCSC + C | reverse of the exchange of groups with methane | -2.4 |
| CCc1ccc(OC)cc1 + COC=NCSC -> COC(Cc1ccc(OC)cc1)=NCSC + C | reverse of the exchange of groups with methane | -7.5 |
| COC(Cc1ccc(OC)c(Cl)c1)=NCSC + Cl -> COC(Cc1ccc(OC)cc1)=NCSC + ClCl | reverse of the chlorination of the aromatic ring | 27.6 |
| COC(Cc1ccc(OC)cc1)=NC(Cl)SC + Cl -> COC(Cc1ccc(OC)cc1)=NCSC + ClCl | reverse of the chlorination of a saturated carbon | 29.5 |
| COC(Cc1ccc(OC)c([N+](=O)[O-])c1)=NCSC + O -> COC(Cc1ccc(OC)cc1)=NCSC + O[N+](=O)[O-] | reverse of the nitration of the aromatic ring with nitric acid | 24.4 |
| COC(Cc1ccc(OC)cc1[N+](=O)[O-])=NCSC + O -> COC(Cc1ccc(OC)cc1)=NCSC + O[N+](=O)[O-] | reverse of the nitration of the aromatic ring with nitric acid | 28.7 |
| COC(Cc1ccc(OC)cc1)=NCS(C)=O + O -> COC(Cc1ccc(OC)cc1)=NCSC + OO | reverse of the oxidation of the sulfur atom with hydrogen peroxide | 54.2 |
| COc1ccc(CC(=NCSC)OCCl)cc1 + Cl -> COC(Cc1ccc(OC)cc1)=NCSC + ClCl | reverse of the chlorination of a saturated carbon | 29.7 |
| Oc1sc(F)nc1OCCl + Cl -> COc1nc(F)sc1O + ClCl | reverse of the chlorination of a saturated carbon | 31.3 |
| CC(Cl)c1c[nH]c2ccccc12 -> C=Cc1c[nH]c2ccccc12 + Cl | reverse of the addition of hydrogen chloride to the C=C bond | 14.2 |
| C=Cc1c[nH]c2ccc(Cl)cc12 + Cl -> C=Cc1c[nH]c2ccccc12 + ClCl | reverse of the chlorination of the aromatic ring | 29.3 |
| C=Cc1c(Cl)[nH]c2ccccc12 + Cl -> C=Cc1c[nH]c2ccccc12 + ClCl | reverse of the chlorination of the aromatic ring | 28.1 |
| BrCC(Br)c1c[nH]c2ccccc12 -> C=Cc1c[nH]c2ccccc12 + BrBr | reverse of the addition of bromine to the C=C bond | 27.3 |
| OCCc1c[nH]c2ccccc12 -> C=Cc1c[nH]c2ccccc12 + O | reverse of the addition of water to the C=C bond | 7.7 |
| C1=CCC(c2c[nH]c3ccccc23)CC1 -> C=Cc1c[nH]c2ccccc12 + C=CC=C | reverse of the Diels-Alder reaction with 1,3-butadiene | 37.2 |
| CCc1c[nH]c2ccccc12 -> C=Cc1c[nH]c2ccccc12 + [H][H] | reverse of the hydrogenation of the C=C bond | 27.7 |
| C=Cc1c[nH]c2ccc([N+](=O)[O-])cc12 + O -> C=Cc1c[nH]c2ccccc12 + O[N+](=O)[O-] | reverse of the nitration of the aromatic ring with nitric acid | 32.2 |
| CSc1ncc(C(N)=O)c(Cl)n1 + Cl -> CSc1ncc(C(N)=O)cn1 + ClCl | reverse of the chlorination of the aromatic ring | 29.4 |
| CSc1ncc(C)cn1 + NC=O -> CSc1ncc(C(N)=O)cn1 + C | reverse of the exchange of groups with methane | -7.2 |
| NC(=O)c1cnc(SCCl)nc1 + Cl -> CSc1ncc(C(N)=O)cn1 + ClCl | reverse of the chlorination of a saturated carbon | 24.1 |
| CSc1ncc(C(N)=O)c([N+](=O)[O-])n1 + O -> CSc1ncc(C(N)=O)cn1 + O[N+](=O)[O-] | reverse of the nitration of the aromatic ring with nitric acid | 24.3 |
| CSc1ncc(C(=O)O)cn1 + N -> CSc1ncc(C(N)=O)cn1 + O | reverse of the hydrolysis of the C(=O)-N bond | 0.1 |
| CS(=O)c1ncc(C(N)=O)cn1 + O -> CSc1ncc(C(N)=O)cn1 + OO | reverse of the oxidation of the sulfur atom with hydrogen peroxide | 42.4 |
| C#CC(C)(C)CC + CC -> CC#CC(C)(C)CC + C | reverse of the exchange of groups with methane | -6.6 |
| CC=CC(C)(C)CC -> CC#CC(C)(C)CC + [H][H] | reverse of the hydrogenation of the C#C bond to C=C | 38.1 |
| CC + CC#CC(C)(C)C -> CC#CC(C)(C)CC + C | reverse of the exchange of groups with methane | -2.4 |
| CC#CC(C)(CC)CCl + Cl -> CC#CC(C)(C)CC + ClCl | reverse of the chlorination of a saturated carbon | 29.0 |
| CC#CC(C)(C)C(C)Cl + Cl -> CC#CC(C)(C)CC + ClCl | reverse of the chlorination of a saturated carbon | 31.1 |
| CCCc1ccncc1SC -> CSc1cnccc1C1CC1 + [H][H] | reverse of the opening of the three-membered ring with hydrogen | 35.6 |
| CSc1cncc([N+](=O)[O-])c1C1CC1 + O -> CSc1cnccc1C1CC1 + O[N+](=O)[O-] | reverse of the nitration of the aromatic ring with nitric acid | 24.3 |
| CSc1cnccc1C1(Cl)CC1 + Cl -> CSc1cnccc1C1CC1 + ClCl | reverse of the chlorination of a saturated carbon | 27.8 |
| CSc1c(C2CC2)ccnc1Cl + Cl -> CSc1cnccc1C1CC1 + ClCl | reverse of the chlorination of the aromatic ring | 28.4 |
| CSc1cnccc1C(C)C -> CSc1cnccc1C1CC1 + [H][H] | reverse of the opening of the three-membered ring with hydrogen | 36.0 |
| ClCSc1cnccc1C1CC1 + Cl -> CSc1cnccc1C1CC1 + ClCl | reverse of the chlorination of a saturated carbon | 27.2 |
| CS(=O)c1cnccc1C1CC1 + O -> CSc1cnccc1C1CC1 + OO | reverse of the oxidation of the sulfur atom with hydrogen peroxide | 48.9 |
| CSc1cnc(Cl)cc1C1CC1 + Cl -> CSc1cnccc1C1CC1 + ClCl | reverse of the chlorination of the aromatic ring | 31.0 |
| CC(CO)CCCl -> CC(C=O)CCCl + [H][H] | reverse of the hydrogenation of the C=O bond | 16.2 |
| CN=CC(C)CCCl + O -> CC(C=O)CCCl + CN | reverse of the imine formation with methylamine | 4.2 |
| CC(C=NO)CCCl + O -> CC(C=O)CCCl + NO | reverse of the oxime formation | 12.2 |
| CC(C=O)CCO + Cl -> CC(C=O)CCCl + O | reverse of the exchange of chlorine for hydroxyl | -6.3 |
| CCC=O + CCCCl -> CC(C=O)CCCl + C | reverse of the exchange of groups with methane | -3.9 |
| C=CC(C)C=O + Cl -> CC(C=O)CCCl | reverse of the loss of hydrogen chloride | -15.7 |
| CC(CCCl)C(O)C#N -> CC(C=O)CCCl + C#N | reverse of the addition of hydrogen cyanide to the carbonyl group | 12.9 |
| CC(Cl)(C=O)CCCl + Cl -> CC(C=O)CCCl + ClCl | reverse of the chlorination of a saturated carbon | 29.5 |